## Bond lengths and angles of CC(C)c1nc(F)c(N[C@H](F)[C@@H]2CCN2C)c(CO)n1 (calculated, gas phase, atoms numbered as in the SMILES, hydrogens last)

bond: length (Å)
C1-C2: 1.526
C2-C3: 1.527
C2-C4: 1.504
C4:N5: 1.346
N5:C6: 1.294
C6-F7: 1.337
C6:C8: 1.403
C8-N9: 1.390
N9-C10: 1.409
C10-F11: 1.411
C10-C12: 1.522
C12-C13: 1.539
C13-C14: 1.537
C14-N15: 1.480
N15-C16: 1.450
C8:C17: 1.397
C17-C18: 1.505
C18-O19: 1.425
C17:N20: 1.349
N20:C4: 1.323
N15-C12: 1.477
C1-H21: 1.090
C1-H22: 1.090
C1-H23: 1.089
C2-H24: 1.090
C3-H25: 1.090
C3-H26: 1.090
C3-H27: 1.090
N9-H28: 1.012
C10-H29: 1.085
C12-H30: 1.097
C13-H31: 1.084
C13-H32: 1.085
C14-H33: 1.088
C14-H34: 1.095
C16-H35: 1.089
C16-H36: 1.089
C16-H37: 1.100
C18-H38: 1.087
C18-H39: 1.089
O19-H40: 0.960

angle: value (degrees)
C1-C2-C3: 110.8
C1-C2-C4: 110.8
C3-C2-C4: 110.3
C2-C4-N5: 117.1
C2-C4-N20: 118.8
N5-C4-N20: 124.1
C4-N5-C6: 115.8
N5-C6-F7: 116.8
N5-C6-C8: 126.5
F7-C6-C8: 116.6
C6-C8-N9: 117.2
C6-C8-C17: 113.3
N9-C8-C17: 129.5
C8-N9-C10: 125.2